Computed positions (Å), relaxed molecules. Atoms in no particular order

20
C7H11NO
C -3.907 -0.687 -0.900
H 1.805 -1.042 1.321
H 2.912 -0.465 0.076
C 1.935 -0.298 0.531
C -2.749 -0.530 -0.023
H -2.770 -1.306 0.741
C -1.451 -0.621 -0.811
N -4.803 -0.815 -1.618
C 0.865 -0.539 -0.516
H -1.419 0.161 -1.578
H -2.807 0.435 0.479
H 0.990 -1.527 -0.973
C 2.865 1.964 1.044
C 1.869 1.081 1.109
H -1.382 -1.591 -1.314
H 0.941 1.355 1.595
H 2.771 2.952 1.470
H 0.933 0.215 -1.309
O -0.403 -0.460 0.110
H 3.804 1.717 0.565

Bonds of each atom but hydrogen, with their lengths:
C1: C5 1.461, N8 1.155
C4: H2 1.093, H3 1.091, C9 1.516, C14 1.497
C5: C1 1.461, H6 1.089, C7 1.521, H11 1.089
C7: C5 1.521, H10 1.096, H15 1.095, O19 1.404
N8: C1 1.155
C9: C4 1.516, H12 1.096, H18 1.096, O19 1.416
C13: C14 1.333, H17 1.080, H20 1.083
C14: C4 1.497, C13 1.333, H16 1.083
O19: C7 1.404, C9 1.416

Double bond: C13=C14
Triple bond: C1#N8

SMILES: C=CCCOCCC#N

Atoms in the order of the SMILES: C13, C14, C4, C9, O19, C7, C5, C1, N8

---

20
C6H9ClN2O2
H -1.748 0.109 -1.875
H 1.308 1.984 -1.966
C 0.880 -1.788 1.088
C 0.615 -0.199 -0.613
H -0.202 2.478 -2.342
H 0.313 -1.490 3.111
O 0.125 -0.777 0.593
H 0.454 -0.870 -1.456
C 0.035 1.986 0.322
C -0.154 1.098 -0.852
C -1.634 0.770 -1.021
N 0.233 2.691 1.218
H -0.722 -2.602 2.229
Cl -2.597 2.231 -1.347
H 1.682 0.002 -0.527
O 1.869 -2.190 0.537
C 0.311 -2.293 2.377
N 0.354 1.671 -2.085
H -2.029 0.311 -0.121
H 0.906 -3.126 2.732

Bonds of each atom but hydrogen, with their lengths:
C3: O7 1.355, O16 1.201, C17 1.497
C4: O7 1.424, H8 1.089, C10 1.527, H15 1.089
O7: C3 1.355, C4 1.424
C9: C10 1.484, N12 1.157
C10: C4 1.527, C9 1.484, C11 1.525, N18 1.451
C11: H1 1.086, C10 1.525, Cl14 1.780, H19 1.085
N12: C9 1.157
Cl14: C11 1.780
O16: C3 1.201
C17: C3 1.497, H6 1.088, H13 1.088, H20 1.083
N18: H2 1.011, H5 1.013, C10 1.451

Double bond: C3=O16
Triple bond: C9#N12

SMILES: CC(=O)OC[C@](N)(C#N)CCl

Atoms in the order of the SMILES: C17, C3, O16, O7, C4, C10, N18, C9, N12, C11, Cl14

---

24
C7H14O3
H 0.251 -0.374 -2.521
O 2.582 0.491 0.601
O -1.031 -0.508 -0.166
H -2.180 1.031 0.575
H -3.623 -0.784 -0.308
C -3.203 -0.861 0.692
H -0.418 0.501 2.236
H -1.081 -1.130 2.424
C 2.118 0.455 -1.808
C -1.327 -0.094 2.193
H 2.027 1.274 0.543
O -0.005 1.490 -0.215
H 1.889 1.518 -1.908
H -3.953 -0.534 1.410
C -1.965 -0.006 0.824
H 4.000 0.876 -0.863
C 3.123 0.248 -0.687
H -2.966 -1.906 0.891
H 2.581 0.137 -2.742
H -2.019 0.275 2.948
C 0.823 -0.312 -1.592
H 1.010 -1.337 -1.271
C -0.087 0.340 -0.581
H 3.457 -0.791 -0.673

Bonds of each atom but hydrogen, with their lengths:
O2: H11 0.961, C17 1.418
O3: C15 1.451, C23 1.335
C6: H5 1.087, H14 1.089, C15 1.510, H18 1.090
C9: H13 1.092, C17 1.520, H19 1.090, C21 1.521
C10: H7 1.087, H8 1.090, C15 1.513, H20 1.089
O12: C23 1.210
C15: O3 1.451, H4 1.088, C6 1.510, C10 1.513
C17: O2 1.418, C9 1.520, H16 1.093, H24 1.091
C21: H1 1.093, C9 1.521, H22 1.090, C23 1.508
C23: O3 1.335, O12 1.210, C21 1.508

Double bond: O12=C23

SMILES: CC(C)OC(=O)CCCO

Atoms in the order of the SMILES: C10, C15, C6, O3, C23, O12, C21, C9, C17, O2